## Reaction thermochemistry, computed (gas phase, 298.15 K, ±2 to 4 kJ/mol)

reaction: type; ΔH (kJ/mol)
CC(C)(Cl)CC1CC1 → CC(C)=CC1CC1 + hydrogen chloride, Cl: loss of hydrogen chloride; 71.8
CC(C)(Cl)CC1CC1 + hydrogen, [H][H] → CCCCC(C)(C)Cl: opening of the three-membered ring with hydrogen; -149.9
CC(C)(Cl)CC1CC1 + methane, C → CC(C)Cl + ethylcyclopropane, CCC1CC1: exchange of groups with methane; 25.5
CC(C)(Cl)CC1CC1 + water, O → CC(C)(O)CC1CC1 + hydrogen chloride, Cl: exchange of chlorine for hydroxyl; 19.1
CC(C)(Cl)CC1CC1 + methane, C → CC(C)(C)Cl + methylcyclopropane, CC1CC1: exchange of groups with methane; 11.1
CC(C)(Cl)CC1CC1 → C=C(C)CC1CC1 + hydrogen chloride, Cl: loss of hydrogen chloride; 74.7
CC(C)(Cl)CC1CC1 + chlorine, ClCl → CC(Cl)(CCl)CC1CC1 + hydrogen chloride, Cl: chlorination of a saturated carbon; -116.3
CC(C)(Cl)CC1CC1 + hydrogen, [H][H] → CC(C)CC(C)(C)Cl: opening of the three-membered ring with hydrogen; -148.5
CCc1nc(OC)ccc1S(C)(=O)=O + chlorine, ClCl → COc1ccc(S(C)(=O)=O)c(CCCl)n1 + hydrogen chloride, Cl: chlorination of a saturated carbon; -122.9
CCc1nc(OC)ccc1S(C)(=O)=O + nitric acid, O[N+](=O)[O-] → CCc1nc(OC)c([N+](=O)[O-])cc1S(C)(=O)=O + water, O: nitration of the aromatic ring with nitric acid; -92.7
CCc1nc(OC)ccc1S(C)(=O)=O + chlorine, ClCl → CCc1nc(OC)cc(Cl)c1S(C)(=O)=O + hydrogen chloride, Cl: chlorination of the aromatic ring; -92.5
CCc1nc(OC)ccc1S(C)(=O)=O + methane, C → ethane, CC + COc1ccc(S(C)(=O)=O)c(C)n1: exchange of groups with methane; 12.8
CCc1nc(OC)ccc1S(C)(=O)=O + chlorine, ClCl → CCc1nc(OC)c(Cl)cc1S(C)(=O)=O + hydrogen chloride, Cl: chlorination of the aromatic ring; -109.9
CCc1nc(OC)ccc1S(C)(=O)=O + chlorine, ClCl → CCc1nc(OC)ccc1S(=O)(=O)CCl + hydrogen chloride, Cl: chlorination of a saturated carbon; -97.3
CCc1nc(OC)ccc1S(C)(=O)=O + nitric acid, O[N+](=O)[O-] → CCc1nc(OC)cc([N+](=O)[O-])c1S(C)(=O)=O + water, O: nitration of the aromatic ring with nitric acid; -84.2
C[Si](C)(C)C(c1nncc(Br)n1)C(O)C(F)F → C[Si](C)(C)C(C(=O)C(F)F)c1nncc(Br)n1 + hydrogen, [H][H]: loss of hydrogen from the alcohol; 97.4
C[Si](C)(C)C(c1nncc(Br)n1)C(O)C(F)F + nitric acid, O[N+](=O)[O-] → C[Si](C)(C)C(c1nnc([N+](=O)[O-])c(Br)n1)C(O)C(F)F + water, O: nitration of the aromatic ring with nitric acid; -77.2
C[Si](C)(C)C(c1nncc(Br)n1)C(O)C(F)F + methane, C → CC(O)C(c1nncc(Br)n1)[Si](C)(C)C + FCF: exchange of groups with methane; 32.6
C[Si](C)(C)C(c1nncc(Br)n1)C(O)C(F)F + chlorine, ClCl → C[Si](C)(CCl)C(c1nncc(Br)n1)C(O)C(F)F + hydrogen chloride, Cl: chlorination of a saturated carbon; -100.2
C[Si](C)(C)C(c1nncc(Br)n1)C(O)C(F)F + chlorine, ClCl → C[Si](C)(C)C(c1nnc(Cl)c(Br)n1)C(O)C(F)F + hydrogen chloride, Cl: chlorination of the aromatic ring; -108.4
C[Si](C)(C)C(c1nncc(Br)n1)C(O)C(F)F → C[Si](C)(C)C(=CC(F)F)c1nncc(Br)n1 + water, O: loss of water; 61.2
C[Si](C)(C)C(c1nncc(Br)n1)C(O)C(F)F + methane, C → CC(F)F + C[Si](C)(C)C(CO)c1nncc(Br)n1: exchange of groups with methane; 12.4
C[Si](C)(C)C(c1nncc(Br)n1)C(O)C(F)F + chlorine, ClCl → C[Si](C)(C)C(c1nncc(Br)n1)C(O)C(F)(F)Cl + hydrogen chloride, Cl: chlorination of a saturated carbon; -116.2
O=C(O)C1(S)COOC1 + methanol, CO → COC(=O)C1(S)COOC1 + water, O: esterification with methanol; -23.4
O=C(O)C1(S)COOC1 + methylamine, CN → CNC(=O)C1(S)COOC1 + water, O: condensation of the acid with methylamine; -38.9
O=C(O)C1(S)COOC1 → SC1COOC1 + carbon dioxide, O=C=O: loss of carbon dioxide; -32.8
O=C(O)C1(S)COOC1 + methane, C → CC1(S)COOC1 + formic acid, O=CO: exchange of groups with methane; 24.6